**Deprotonation enthalpies, computed (isolated molecules, 298.15 K, ±0.02 eV)**

C#CN1CCC(C)CC1:

ion formed         atom  deprotonation enthalpy (eV)
[C-]#CN1CCC(C)CC1  C     16.561

CC(=O)NN1CCC(Cl)CC1=O:

ion formed                  atom  deprotonation enthalpy (eV)
CC(=O)[N-]N1CCC(Cl)CC1=O    N     14.922
[CH2-]C(=O)NN1CCC(Cl)CC1=O  C     15.779

N#Cc1cc(N)[nH]n1:

ion formed            atom  deprotonation enthalpy (eV)
N#Cc1cc(N)[n-]n1      N     14.503
N#Cc1cc([NH-])[nH]n1  N     15.009